Calculated forces (±0.009 eV/Å), one bond to hydrogen stretched or pressed. Atoms in the order of the SMILES, hydrogens last

molecule	bond	relaxed length (Å)	length (Å)	force on H, away from its neighbour (eV/Å)	energy above the relaxed shape (eV)
CC(=O)NCC(=O)/C=C/Cl	C8–H17	1.081	0.951	6.706	0.384
COC(=O)NC(N)=S	N7–H14	1.002	0.923	4.819	0.175
Cc1ccc(C(=O)/C=C\[C@H](N)O)cc1	C9–H21	1.084	1.301	-4.095	0.543
N#CCc1ccc(CO)s1	C3–H11	1.090	1.308	-3.954	0.531